Isomers of C7H6F3NO2 (computed, isolated molecules, 298.15 K, from a machine-learned potential, ±1 kJ/mol):

isomer: enthalpy above the lowest of these (kJ/mol)
- C=C[C@@H](O/C=C/C#N)OC(F)(F)F: 0
- C=C[C@@H](O/C=C\C#N)OC(F)(F)F: 1